# Bonds broken and formed (computed, gas phase, 298.15 K, bond dissociation enthalpies in kcal/mol, ±0.5 kcal/mol)

CC(O)=NO + Br (hydrogen bromide) → ON=C(O)CBr + [H][H] (hydrogen)
Broken: C-H in CC(O)=NO 92.8, Br-H in Br (hydrogen bromide) 87.2
Formed: C-Br in ON=C(O)CBr 53.8, H-H in [H][H] (hydrogen) 104.1
ΔH = 180.0 - 157.9 = 22.1 kcal/mol

FC(F)C1COOC1 + C (methane) → CC(F)F + C1COOC1
Broken: C-C in FC(F)C1COOC1 94.8, C-H in C (methane) 104.7
Formed: C-C in CC(F)F 97.1, C-H in C1COOC1 100.1
ΔH = 199.5 - 197.2 = 2.3 kcal/mol

O=C(O)CC=CO + Br (hydrogen bromide) → O=C(O)CC=CBr + O (water)
Broken: C-O in O=C(O)CC=CO 112.0, Br-H in Br (hydrogen bromide) 87.2
Formed: C-Br in O=C(O)CC=CBr 81.3, O-H in O (water) 118.6
ΔH = 199.2 - 199.9 = -0.7 kcal/mol